## Proton affinities of O=S(=O)(OCF)c1ccccc1 (computed, gas phase, 298.15 K, machine-learned potential, ±2 kJ/mol)

ion formed: atom, proton affinity (kJ/mol)
- O=S(=[OH+])(OCF)c1ccccc1: O, 792
- O=S(=O)([OH+]CF)c1ccccc1: O, 744